**Geometry (calculated, isolated molecules, Å, at the energy minimum)**

C(=N/c1ccccc1)/c1cncnc1, C11H9N3

23
C11H9N3
C 1.503 -0.233 0.151
N 2.672 0.313 0.480
C -1.704 2.308 -1.523
H -1.811 2.897 0.539
N -1.345 -1.613 -0.068
H 1.399 -2.645 2.488
C -1.591 1.236 -2.403
H 1.000 0.192 -0.707
H -0.351 -3.025 0.947
C -1.479 -0.062 -1.921
N 2.898 -1.251 2.270
H 4.239 0.239 1.811
H -1.580 0.589 1.404
C -0.309 -2.009 0.559
H -1.598 1.409 -3.470
C -1.580 0.779 0.339
H -1.799 3.315 -1.902
C 0.959 -1.309 0.859
H -1.404 -0.903 -2.597
C 3.299 -0.216 1.532
C -1.445 -0.290 -0.547
C 1.735 -1.791 1.911
C -1.709 2.072 -0.152

Rotational constants (GHz): 1.479, 0.462, 0.402

C(=N/c1ccccc1)/c1ncc(CC[C@H]2CCCN2)o1, C16H19N3O

39
C16H19N3O
C 1.339 -1.602 -2.441
H -3.516 0.768 1.332
H 3.046 -1.510 -1.141
C 1.304 1.181 -2.236
H -2.230 -0.955 2.467
H -2.970 3.568 1.195
H 3.031 0.963 -0.989
H 1.356 -2.679 -2.528
N -0.453 -1.577 0.530
H -1.560 0.620 2.899
C -0.568 2.982 -0.743
H 0.256 0.281 1.241
O -0.885 1.701 -0.443
N -1.319 3.865 -0.156
C 0.489 -1.266 2.716
H 1.072 -0.558 3.303
H -0.394 1.105 -3.541
C -0.317 -0.574 1.610
C 0.552 3.329 -1.612
C -2.206 3.114 0.591
H 1.727 -3.078 2.578
H 0.799 -3.200 0.023
C -1.682 -0.094 2.080
C -2.517 0.538 0.962
C -1.943 1.793 0.421
N 1.383 2.588 -2.229
H -2.618 -0.188 0.154
C 0.349 0.525 -3.012
H 2.169 -1.777 1.461
C 1.333 -2.280 1.952
C 0.334 -2.762 0.905
C 2.280 0.442 -1.568
H 0.674 4.404 -1.697
H -0.373 -1.362 -3.715
C 2.288 -0.944 -1.665
H -0.085 -1.195 -0.330
C 0.370 -0.861 -3.111
H -0.189 -1.789 3.396
H -0.325 -3.517 1.341

Rotational constants (GHz): 0.412, 0.352, 0.225

C(=N\c1ccccc1)/c1ncc(CC[C@H]2CCCN2)o1, C16H19N3O

39
C16H19N3O
H 2.199 0.425 5.637
C -0.673 -0.237 -4.087
C -0.123 -1.700 -0.775
H -0.478 0.496 -7.882
H -0.700 -2.311 -4.652
C -1.507 -0.985 2.414
H -1.770 0.862 3.488
H 2.763 0.051 4.013
H -0.722 1.882 -3.826
C -0.579 1.340 -5.909
H 0.901 2.691 2.319
O -0.955 -1.016 0.042
H 0.026 0.224 4.952
H 1.835 2.712 5.032
N -0.761 -0.443 -2.695
C -0.641 -1.290 -5.004
H -0.116 2.669 3.756
C 0.703 2.156 3.247
C 1.940 2.063 4.164
H -2.576 -1.076 2.216
H 0.606 -3.161 1.910
C 0.307 0.694 3.008
C 1.990 0.572 4.580
H -0.559 -1.841 -7.071
H -0.559 2.363 -6.258
C -0.667 1.080 -4.548
H 2.851 2.357 3.647
C -0.532 0.291 -6.823
N 0.581 -2.614 -0.179
C -1.154 0.484 2.666
C 0.189 -2.531 1.146
H 0.626 -2.006 -2.760
N 0.696 -0.021 4.228
C -0.749 -1.560 1.279
H 0.927 0.289 2.200
H -1.276 -1.578 3.298
H -1.404 1.075 1.783
C -0.067 -1.385 -2.190
C -0.572 -1.022 -6.367

Rotational constants (GHz): 0.735, 0.124, 0.114

C(=N/c1ccccn1)/[C@]12CCCCCC[C@H]1NCC2, C16H23N3

42
C16H23N3
C 0.848 -2.221 1.660
H -1.700 5.241 1.479
H -1.304 -2.427 1.795
H 1.476 -1.377 1.364
H 2.319 -0.206 -0.601
N -0.030 2.988 -0.387
H -0.285 4.208 3.278
C -0.858 3.980 -0.037
H 0.395 -4.189 0.964
C 0.123 -0.446 -3.388
H 0.071 -2.511 -3.299
C -0.881 -0.319 1.526
N 1.657 1.461 0.241
H 0.302 1.484 -2.354
H -0.067 -3.729 -1.341
H 1.813 -3.491 0.213
C 1.423 0.380 -0.392
H -1.434 4.415 -0.845
H -0.124 0.375 1.894
C -1.063 -0.107 0.019
C 0.797 -3.262 0.548
H 1.516 -1.770 -1.575
C -0.210 0.531 -2.277
N -0.233 -1.708 -2.763
C -0.219 3.867 2.254
H -0.459 -0.272 -4.291
C 0.665 2.864 1.908
H 1.348 -2.669 2.520
C 0.706 2.434 0.575
C -0.535 -1.702 2.073
C -0.056 -2.880 -0.652
C 0.141 -0.222 -0.942
H 1.191 -0.389 -3.645
H -1.282 0.729 -2.278
H -1.095 -2.730 -0.359
H -1.819 -0.000 1.988
H 1.323 2.405 2.632
H -1.840 -0.773 -0.367
C -1.005 4.445 1.259
C 0.422 -1.681 -1.456
H -0.577 -1.626 3.161
H -1.458 0.902 -0.100

Rotational constants (GHz): 0.640, 0.294, 0.233

C(=N\c1ccccn1)/[C@]12CCCCCC[C@@H]1NCC2, C16H23N3

42
C16H23N3
C -1.783 -1.588 1.350
H -0.155 2.524 2.280
H 0.952 -0.938 1.020
H 4.176 -2.026 -3.611
C -0.522 3.164 -0.470
H -3.031 0.050 -0.314
H 4.179 -3.315 0.476
C 3.706 -2.826 -0.367
H -1.049 -2.377 1.513
N 2.481 -2.344 -0.147
C -1.647 1.102 -1.567
H -2.618 -2.017 0.799
C -1.820 2.492 -0.934
H 0.795 1.470 -0.419
C -2.006 -0.089 -0.675
H -1.360 0.644 3.649
H -2.039 1.308 1.468
C 0.075 1.701 1.595
C 0.239 -0.862 0.195
N 0.559 -1.227 -0.985
H -2.186 -1.714 3.500
N -1.154 0.018 2.880
H 0.926 1.173 2.030
H -3.195 -0.548 2.620
H -2.010 -0.985 -1.298
C -1.110 0.740 1.607
H -0.633 0.978 -1.951
H 5.354 -3.149 -1.703
H -2.303 1.035 -2.437
H -2.533 2.431 -0.112
H -2.280 3.159 -1.666
C -1.141 -0.403 0.550
C 4.364 -2.734 -1.585
C -2.190 -0.987 2.690
H -0.769 4.021 0.163
H -0.023 3.571 -1.352
C 3.706 -2.112 -2.641
H 1.863 -1.136 -3.216
C 2.431 -1.616 -2.433
C 0.493 2.279 0.247
C 1.862 -1.742 -1.163
H 1.394 2.874 0.413

Rotational constants (GHz): 0.590, 0.246, 0.213

C(=N\c1ccccn1)/[C@]12SCC[C@H]1CC[C@@H]1CCC[C@H]12, C17H22N2S

42
C17H22N2S
H 4.282 0.552 -0.320
H 3.621 3.009 1.204
C 0.563 -1.287 -2.452
S -0.073 1.314 -2.118
C 0.289 0.301 -0.623
C -1.038 -0.164 -0.091
H -4.718 -0.368 2.753
H -5.902 -2.505 2.318
C 0.333 -0.027 -3.288
H 2.384 2.144 -0.726
C -4.352 -3.227 0.998
H 0.004 2.990 0.056
C 0.968 1.111 0.486
H -0.489 -0.145 -3.990
H 1.224 0.261 -3.843
H -0.387 -1.783 -2.262
H 1.555 4.192 1.295
C 2.757 2.369 1.377
C -3.126 -2.917 0.434
C 2.402 1.510 0.169
C -2.552 -1.677 0.724
C 2.645 -0.451 -1.312
C -4.953 -2.303 1.846
N -1.298 -1.389 0.142
H -4.827 -4.175 0.788
H 1.277 3.239 2.736
H 3.245 -0.365 0.767
H 2.734 0.200 -2.187
H 1.213 -1.985 -2.982
H -2.602 -3.599 -0.218
H 1.109 -1.661 -0.396
H -0.550 2.275 1.566
C -4.291 -1.107 2.087
H 2.995 1.717 2.221
H -1.766 0.621 0.121
N -3.114 -0.787 1.542
H 1.012 0.437 1.353
C 3.243 0.284 -0.115
C 0.324 2.425 0.934
C 1.178 -0.850 -1.125
H 3.214 -1.356 -1.535
C 1.468 3.173 1.666

Rotational constants (GHz): 0.527, 0.199, 0.170